## Geometry and vibrations (calculated, gas phase, Å, at the energy minimum)

### CC[C@@]1(N)SC[C@](O)(OC(F)(F)F)[C@@H](C(F)F)[C@@]1(C)SCNC, C12H21F5N2O2S2

Frequencies (harmonic, cm-1): 31, 44, 47, 55, 65, 74, 83, 95, 129, 133, 154, 176, 181, 192, 198, 206, 216, 223, 244, 253, 267, 275, 282, 316, 326, 337, 342, 355, 363, 383, 384, 392, 428, 450, 466, 474, 496, 528, 546, 549, 583, 628, 634, 677, 681, 692, 722, 734, 751, 785, 820, 839, 854, 862, 890, 898, 906, 975, 986, 991, 1009, 1020, 1022, 1067, 1081, 1096, 1110, 1116, 1128, 1140, 1153, 1160, 1167, 1186, 1194, 1197, 1205, 1239, 1270, 1288, 1292, 1301, 1303, 1313, 1329, 1333, 1365, 1371, 1403, 1413, 1419, 1439, 1450, 1454, 1462, 1475, 1484, 1497, 1504, 1506, 1507, 1516, 1522, 1536, 1642, 3000, 3044, 3053, 3066, 3078, 3081, 3090, 3095, 3103, 3121, 3127, 3128, 3130, 3148, 3162, 3162, 3193, 3484, 3546, 3573, 3790
Zero-point energy: 912.3 kJ/mol
Entropy at 298.15 K (vibrations below 60 cm^-1 counted as 60): 694.1 J/(mol K)
Rotational constants (GHz): 0.302, 0.184, 0.164

44
CC[C@@]1(N)SC[C@](O)(OC(F)(F)F)[C@@H](C(F)F)[C@@]1(C)SCNC
H -4.865 1.389 -0.846
C -1.598 1.972 -0.406
H 0.463 -1.121 -2.939
S -0.844 0.794 -1.638
F -2.096 -2.290 -0.347
C 1.659 0.694 -0.227
H 3.060 3.010 0.642
N -2.962 2.226 -0.752
S 1.101 1.193 1.432
C -0.841 -2.282 -0.905
H 1.052 -2.007 -0.029
F -0.954 -1.994 3.932
O -1.487 -0.503 1.503
H -0.979 -1.964 -1.931
H -3.569 0.191 -1.029
H 3.336 -0.262 -0.924
C 0.149 -1.404 -0.126
C -1.124 -2.827 2.899
H -2.146 -0.909 0.929
C -3.867 1.112 -0.517
H 1.729 0.065 -2.811
H -3.047 2.578 -1.695
H 0.414 -0.267 3.132
F -0.804 -4.047 3.305
F -0.425 -3.571 -0.914
O -0.350 -2.536 1.844
N 2.834 -0.167 -0.049
H 2.120 1.805 -2.014
H 3.298 3.702 -0.959
H 1.916 -1.516 -2.026
C 3.173 2.768 -0.414
C 0.577 -0.163 -0.966
H 1.085 2.658 -0.906
H 1.678 -1.027 2.140
H -1.028 2.896 -0.448
C 0.771 -0.430 2.119
H 4.093 2.196 -0.533
H 3.463 0.274 0.610
H -3.910 0.917 0.555
H -1.532 1.543 0.585
C 1.213 -0.718 -2.262
C -0.293 -1.166 1.329
F -2.427 -2.827 2.610
C 1.963 2.017 -0.957

### Oc1nc2ccccc2[nH]1, C7H6N2O

Frequencies (harmonic, cm-1): 141, 248, 302, 332, 393, 440, 450, 505, 522, 591, 628, 694, 726, 753, 771, 857, 860, 909, 942, 984, 1024, 1047, 1131, 1167, 1194, 1232, 1262, 1298, 1344, 1407, 1496, 1515, 1567, 1619, 1641, 1688, 3186, 3196, 3207, 3214, 3688, 3815
Zero-point energy: 322.9 kJ/mol
Entropy at 298.15 K (vibrations below 60 cm^-1 counted as 60): 350.3 J/(mol K)
Rotational constants (GHz): 3.940, 1.041, 0.823

16
Oc1nc2ccccc2[nH]1
H 3.086 0.369 1.371
N -1.729 -0.340 -0.387
C -1.482 0.164 -1.626
H -2.120 0.576 -3.314
H 1.491 -0.628 2.948
C 2.067 0.201 1.053
C 0.369 0.322 -0.612
C -0.529 -0.251 0.305
H -2.606 -0.705 -0.069
N -0.269 0.573 -1.827
H 2.387 0.992 -0.933
C 1.688 0.554 -0.237
C -0.163 -0.606 1.594
H -0.864 -1.046 2.289
C 1.158 -0.368 1.953
O -2.484 0.195 -2.508

### Nc1ccc(COC(=O)/C=C\OC(F)(F)F)cc1, C11H10F3NO3

Frequencies (harmonic, cm-1): 11, 22, 30, 44, 65, 93, 100, 128, 189, 219, 233, 281, 289, 354, 378, 399, 417, 422, 443, 444, 491, 540, 601, 608, 613, 623, 652, 688, 737, 739, 779, 788, 821, 831, 851, 863, 873, 955, 957, 966, 980, 993, 1016, 1035, 1099, 1116, 1145, 1190, 1202, 1215, 1251, 1273, 1289, 1303, 1310, 1330, 1352, 1362, 1402, 1463, 1476, 1496, 1562, 1634, 1657, 1675, 1725, 1783, 3089, 3149, 3167, 3174, 3184, 3201, 3208, 3235, 3570, 3674
Zero-point energy: 535.5 kJ/mol
Entropy at 298.15 K (vibrations below 60 cm^-1 counted as 60): 549.5 J/(mol K)
Rotational constants (GHz): 0.884, 0.148, 0.137

28
Nc1ccc(COC(=O)/C=C\OC(F)(F)F)cc1
C -2.439 -1.735 -0.338
H 3.147 1.075 0.503
O 1.640 3.357 -1.380
H -2.074 0.299 0.226
F 1.051 4.909 -2.754
C 0.978 1.368 0.644
H -3.177 -1.474 -1.086
H -0.914 -4.435 1.023
C -0.559 -2.395 1.584
F 2.682 3.624 -3.329
C 2.086 4.237 -2.306
H -3.144 -3.794 -1.726
C -1.166 -3.398 0.843
H -0.831 0.896 2.279
F 2.971 5.093 -1.795
H 0.172 -2.660 2.337
C -0.202 0.015 2.180
C 2.324 1.651 0.112
N -2.774 -4.084 -0.836
O 1.060 0.415 1.589
H 3.612 2.732 -1.163
C -1.826 -0.738 0.407
C -2.115 -3.077 -0.131
H 0.077 -0.354 3.163
H -2.258 -4.944 -0.915
C 2.603 2.567 -0.813
C -0.878 -1.053 1.380
O -0.047 1.903 0.302

### COc1cccc2nc(CC(=O)[C@@H]3CO[C@@H]4OCC[C@@H]4C3)ccc12, C19H21NO4

Frequencies (harmonic, cm-1): 10, 14, 34, 41, 75, 87, 107, 117, 140, 152, 171, 198, 237, 239, 284, 293, 307, 315, 342, 364, 390, 426, 430, 431, 482, 488, 496, 516, 550, 574, 594, 611, 618, 633, 676, 722, 740, 752, 755, 802, 808, 831, 839, 850, 875, 880, 883, 903, 910, 928, 949, 961, 979, 984, 996, 1000, 1016, 1029, 1056, 1085, 1085, 1097, 1108, 1125, 1135, 1149, 1169, 1175, 1184, 1192, 1197, 1213, 1215, 1233, 1234, 1256, 1270, 1273, 1295, 1300, 1319, 1328, 1334, 1343, 1352, 1370, 1384, 1389, 1394, 1398, 1412, 1419, 1422, 1445, 1455, 1482, 1485, 1497, 1506, 1509, 1516, 1518, 1537, 1551, 1620, 1647, 1668, 1768, 2990, 3011, 3021, 3025, 3036, 3037, 3050, 3050, 3093, 3094, 3102, 3105, 3107, 3120, 3153, 3160, 3189, 3192, 3215, 3218, 3224
Zero-point energy: 981.7 kJ/mol
Entropy at 298.15 K (vibrations below 60 cm^-1 counted as 60): 613.9 J/(mol K)
Rotational constants (GHz): 0.635, 0.097, 0.090

45
COc1cccc2nc(CC(=O)[C@@H]3CO[C@@H]4OCC[C@@H]4C3)ccc12
H 2.772 -6.210 0.419
H -1.143 -3.416 0.412
H -0.602 -7.300 0.054
C 0.345 1.588 -0.289
H 0.157 3.144 -2.436
O -3.382 4.344 -0.036
C 1.267 -4.689 0.474
O 0.166 -5.462 0.294
H -2.646 2.584 -2.699
C 0.675 -0.592 0.909
C -2.008 4.497 -0.077
O -1.439 3.688 0.948
C 3.407 -2.909 0.865
N 1.901 -1.063 0.960
C -2.513 2.839 -1.650
C 2.557 -5.158 0.525
C -0.055 3.756 -1.561
H 0.450 4.714 -1.702
H -0.353 1.143 1.657
H 1.400 1.296 1.554
H -4.438 3.862 -1.730
H 4.214 -2.208 1.017
C -0.028 3.790 0.927
H -1.764 5.542 0.138
H -1.445 -0.955 0.671
C 0.522 0.892 1.051
H 0.990 -7.080 -0.706
C -0.301 -2.758 0.564
C -3.791 3.362 -1.008
H -2.152 1.957 -1.131
H 0.862 -7.257 1.062
C 2.084 -2.406 0.812
H 0.335 3.350 1.852
C 1.004 -3.296 0.614
H 4.633 -4.641 0.760
H -1.830 4.800 -2.168
H -4.363 2.590 -0.498
H 0.274 4.846 0.919
C -1.559 4.019 -1.453
C 0.532 3.102 -0.310
O 0.102 0.967 -1.298
C -0.464 -1.408 0.710
C 3.625 -4.251 0.722
H 1.620 3.240 -0.311
C 0.380 -6.854 0.170

### COc1cccc2nc(CC(=O)[C@@H]3CO[C@@H]4OCC[C@H]4C3)ccc12, C19H21NO4

Frequencies (harmonic, cm-1): 14, 19, 30, 46, 78, 80, 92, 126, 137, 144, 182, 214, 237, 259, 284, 294, 304, 334, 350, 376, 403, 426, 430, 458, 482, 489, 503, 528, 548, 553, 570, 604, 613, 641, 668, 678, 719, 727, 746, 773, 822, 835, 849, 850, 862, 875, 886, 909, 929, 934, 944, 983, 985, 987, 1002, 1015, 1021, 1034, 1079, 1085, 1111, 1124, 1137, 1141, 1156, 1161, 1170, 1171, 1184, 1194, 1198, 1210, 1215, 1221, 1234, 1239, 1250, 1280, 1286, 1296, 1306, 1308, 1334, 1342, 1343, 1375, 1378, 1392, 1398, 1404, 1418, 1432, 1437, 1444, 1476, 1482, 1487, 1503, 1506, 1507, 1518, 1525, 1536, 1548, 1618, 1643, 1667, 1758, 2891, 2995, 3019, 3027, 3035, 3047, 3054, 3062, 3075, 3097, 3100, 3113, 3123, 3136, 3148, 3162, 3190, 3191, 3215, 3218, 3226
Zero-point energy: 982.3 kJ/mol
Entropy at 298.15 K (vibrations below 60 cm^-1 counted as 60): 612.5 J/(mol K)
Rotational constants (GHz): 0.648, 0.100, 0.095

45
COc1cccc2nc(CC(=O)[C@@H]3CO[C@@H]4OCC[C@H]4C3)ccc12
H -1.829 0.057 6.044
H 1.779 1.789 -0.583
H -4.061 0.045 5.576
C -0.076 -1.289 -2.820
C -1.349 2.206 0.681
C 1.647 -0.917 -0.999
C 0.621 0.139 3.700
C 2.755 -1.916 -5.266
C 1.238 -2.019 -5.024
H -0.258 -2.330 -2.542
O -3.308 1.423 4.222
H -1.804 2.738 -0.143
H 0.559 2.968 -1.109
C -0.024 -0.126 4.877
C -0.058 0.844 2.677
H 2.998 -1.073 -5.913
H -0.448 -0.677 -0.767
H 2.203 -2.680 -2.617
O -0.289 1.460 -2.838
H 3.176 -2.823 -5.696
H -0.981 -0.892 -3.275
N 0.608 1.082 1.510
C -1.389 1.272 2.885
H -3.499 1.582 6.282
H 0.487 -0.666 5.662
H 0.662 -1.629 -5.860
H 0.941 -3.054 -4.849
C -3.993 1.123 5.424
C -1.358 0.289 5.103
O 2.688 -0.818 -1.965
H 1.564 -1.956 -0.660
C 0.206 1.015 -1.826
C -2.030 0.978 4.122
H -3.048 2.315 1.978
C 0.715 1.955 -0.742
C -2.033 1.974 1.843
H 1.638 -0.174 3.519
H -4.989 1.539 5.313
H 1.290 -0.149 -4.002
C 2.355 -1.665 -3.029
C -0.017 1.738 0.556
H 1.940 -0.309 -0.149
C 0.283 -0.486 -1.561
O 3.372 -1.684 -3.984
C 1.115 -1.198 -3.754

### C[Si](C)(C/C=C/[C@@H]1CCCCCO1)C1(F)CCNCC1, C16H30FNOSi

Frequencies (harmonic, cm-1): 15, 18, 31, 44, 70, 85, 105, 111, 128, 144, 159, 169, 173, 189, 199, 207, 215, 242, 252, 271, 296, 308, 334, 343, 355, 371, 408, 409, 418, 438, 501, 528, 558, 601, 634, 670, 693, 697, 709, 723, 764, 774, 795, 803, 806, 814, 831, 846, 857, 862, 875, 886, 893, 931, 937, 957, 969, 987, 1010, 1024, 1026, 1039, 1044, 1069, 1072, 1092, 1123, 1134, 1143, 1154, 1163, 1176, 1183, 1197, 1214, 1219, 1240, 1245, 1276, 1280, 1287, 1290, 1299, 1310, 1318, 1321, 1329, 1336, 1361, 1362, 1367, 1372, 1385, 1391, 1396, 1400, 1413, 1430, 1448, 1457, 1458, 1460, 1469, 1471, 1474, 1486, 1486, 1492, 1499, 1504, 1505, 1516, 1523, 1711, 2970, 2972, 3015, 3017, 3023, 3025, 3027, 3028, 3033, 3035, 3036, 3044, 3053, 3064, 3072, 3076, 3078, 3082, 3084, 3093, 3098, 3104, 3105, 3106, 3111, 3114, 3115, 3122, 3165, 3532
Zero-point energy: 1161.9 kJ/mol
Entropy at 298.15 K (vibrations below 60 cm^-1 counted as 60): 655.2 J/(mol K)
Rotational constants (GHz): 0.484, 0.173, 0.145

50
C[Si](C)(C/C=C/[C@@H]1CCCCCO1)C1(F)CCNCC1
C -0.250 1.019 -2.420
C 1.345 -2.071 0.793
H 1.801 -0.238 4.882
H 0.186 -1.144 -4.728
H 2.130 -1.160 -2.293
H 0.723 3.548 -1.694
Si -0.303 -0.886 -2.318
H -0.385 3.420 -3.864
C -0.222 1.725 -1.070
C 0.439 -1.885 4.559
H -1.801 -2.494 -1.190
C 1.330 -1.551 -1.659
H -1.113 1.428 -0.511
N -1.386 3.645 -1.996
H -1.273 1.179 -4.303
C -1.307 3.113 -3.352
H 0.146 1.564 4.285
H -0.467 -2.638 -4.054
H 0.652 1.402 -0.506
H -1.547 -1.298 -4.431
H 0.365 -0.188 5.885
H -0.562 -1.726 2.653
O 1.868 -0.366 2.438
H -2.153 3.489 -3.927
C 0.752 0.507 2.496
H -0.507 -2.177 5.021
C -0.218 3.239 -1.220
H 1.982 -0.257 0.017
C -1.701 -1.407 -1.194
H 0.027 0.242 1.721
C 1.546 -1.738 2.248
C 0.081 0.550 3.890
H -2.320 1.285 -2.883
H 2.427 -2.272 2.619
C -0.559 -1.551 -4.044
C -1.357 1.593 -3.297
H 0.219 -3.262 2.917
H -2.655 -0.987 -1.518
C 0.339 -2.187 3.067
H -1.434 4.654 -2.031
H 1.152 1.488 2.243
C 0.726 -0.413 4.881
C 1.591 -1.240 -0.220
H 1.210 -2.513 5.010
H -1.519 -1.090 -0.167
H -0.984 0.321 3.796
H -0.270 3.706 -0.237
H 0.969 -3.071 0.587
H 1.299 -2.635 -1.808
F 0.985 1.327 -3.074